Deprotonation enthalpies, computed (gas phase, 298.15 K, ±0.5 kcal/mol):

**CC(=O)Nc1cccnc1Br**

ion formed: atom, deprotonation enthalpy (kcal/mol)
- CC(=O)[N-]c1cccnc1Br: N, 341.7
- [CH2-]C(=O)Nc1cccnc1Br: C, 359.9

**CC(=O)NCOCOCCCl**

- CC(=O)[N-]COCOCCCl: N, 349.5
- [CH2-]C(=O)NCOCOCCCl: C, 365.6

**C=CN1CCC(C(C)=O)C1**

- C=CN1CCC(C([CH2-])=O)C1: C, 359.3
- C=CN1CC[C-](C(C)=O)C1: C, 360.5

**C=CCCC(=O)OC**

- C=CC[CH-]C(=O)OC: C, 369.2

**O=Cc1cc2ccc(CO)cc2o1**

- O=Cc1cc2ccc(C[O-])cc2o1: O, 360.5

**O=C1CC(O)CCN1S**

- O=C1CC(O)CCN1[S-]: S, 340.5
- O=C1[CH-]C(O)CCN1S: C, 358.3
- O=C1CC([O-])CCN1S: O, 360.3